## Computed geometry and vibrations (isolated molecules, Å, at the energy minimum)

### C=C[C@@H](CC(=O)O)OC/C=C/COC, C10H16O4

30
C=C[C@@H](CC(=O)O)OC/C=C/COC C10H16O4
C 3.729 -2.264 1.341
C 2.455 -2.462 1.013
C 1.439 -1.406 0.686
C 2.013 0.006 0.607
C 0.892 0.997 0.441
O 0.091 1.241 1.316
O 0.840 1.537 -0.774
O 0.859 -1.738 -0.577
C -0.513 -2.122 -0.539
C -1.396 -0.964 -0.178
C -1.880 -0.114 -1.082
C -2.575 1.149 -0.699
O -1.795 2.244 -1.180
C -2.341 3.483 -0.770
H 4.161 -1.276 1.408
H 4.380 -3.100 1.551
H 2.072 -3.475 0.945
H 0.664 -1.414 1.459
H 2.524 0.238 1.540
H 2.710 0.069 -0.225
H -0.033 1.976 -0.864
H -0.734 -2.473 -1.545
H -0.650 -2.955 0.157
H -1.543 -0.747 0.873
H -1.711 -0.281 -2.140
H -2.664 1.214 0.389
H -3.574 1.216 -1.142
H -2.348 3.560 0.320
H -1.714 4.266 -1.186
H -3.360 3.597 -1.146

Vibrational wavenumbers, cm⁻¹: 42, 65, 86, 92, 104, 110, 135, 143, 149, 169, 222, 245, 266, 274, 330, 363, 410, 412, 442, 486, 534, 594, 620, 676, 727, 833, 859, 876, 922, 924, 942, 973, 994, 996, 1005, 1009, 1019, 1041, 1090, 1116, 1140, 1150, 1166, 1192, 1206, 1229, 1260, 1273, 1288, 1312, 1326, 1334, 1344, 1382, 1387, 1396, 1420, 1444, 1462, 1480, 1483, 1500, 1505, 1509, 1520, 1695, 1724, 1781, 3001, 3012, 3014, 3022, 3054, 3078, 3078, 3110, 3145, 3146, 3150, 3156, 3160, 3166, 3243, 3459
Zero-point energy: 665.1 kJ/mol
Entropy at 298.15 K (vibrations below 60 cm^-1 counted as 60): 519.5 J/(mol K)
Rotational constants (GHz): 1.347, 0.404, 0.340

### C=C[C@@H](CC(=O)O)OC/C=C\S, C8H12O3S

24
C=C[C@@H](CC(=O)O)OC/C=C\S C8H12O3S
C -0.477 2.199 -2.194
C -0.420 0.870 -2.135
C -0.671 0.084 -0.885
C -1.800 -0.912 -1.057
C -2.135 -1.570 0.255
O -2.088 -1.033 1.332
O -2.539 -2.843 0.095
O 0.473 -0.691 -0.544
C 1.471 0.060 0.127
C 1.168 0.183 1.590
C 2.092 0.371 2.534
S 3.797 0.594 2.157
H -0.723 2.786 -1.319
H -0.284 2.733 -3.113
H -0.159 0.289 -3.013
H -0.921 0.765 -0.065
H -1.528 -1.669 -1.790
H -2.699 -0.405 -1.410
H -2.757 -3.170 0.978
H 2.413 -0.471 -0.016
H 1.577 1.044 -0.343
H 0.129 0.095 1.884
H 1.819 0.449 3.576
H 4.263 0.243 3.358

Vibrational wavenumbers, cm⁻¹: 14, 40, 56, 66, 81, 88, 125, 161, 178, 242, 276, 330, 364, 394, 442, 460, 518, 547, 610, 644, 684, 687, 704, 752, 860, 904, 943, 950, 955, 967, 1008, 1020, 1047, 1080, 1106, 1136, 1144, 1198, 1224, 1242, 1287, 1304, 1318, 1341, 1353, 1384, 1408, 1431, 1464, 1468, 1499, 1661, 1693, 1813, 2719, 3001, 3033, 3065, 3076, 3128, 3142, 3157, 3172, 3204, 3236, 3765
Zero-point energy: 498.7 kJ/mol
Entropy at 298.15 K (vibrations below 60 cm^-1 counted as 60): 501.6 J/(mol K)
Rotational constants (GHz): 1.040, 0.415, 0.324

### C=C[C@@H](CC(=O)O)OC/C=C/SC, C9H14O3S

27
C=C[C@@H](CC(=O)O)OC/C=C/SC C9H14O3S
C -1.269 -1.291 1.939
C -1.373 -1.682 0.670
C -0.369 -1.334 -0.386
C 0.246 -2.583 -0.995
C 1.235 -2.264 -2.083
O 1.280 -2.789 -3.162
O 2.120 -1.319 -1.697
O -0.982 -0.651 -1.473
C -1.403 0.669 -1.153
C -0.251 1.588 -0.899
C -0.119 2.273 0.239
S 1.115 3.483 0.501
C 1.325 3.312 2.283
H -0.434 -0.685 2.267
H -2.004 -1.571 2.681
H -2.218 -2.281 0.345
H 0.418 -0.712 0.050
H -0.527 -3.214 -1.429
H 0.764 -3.146 -0.217
H 2.714 -1.188 -2.447
H -1.971 0.996 -2.023
H -2.073 0.661 -0.288
H 0.487 1.688 -1.687
H -0.842 2.151 1.041
H 1.761 2.349 2.535
H 0.372 3.438 2.791
H 1.999 4.104 2.599

Vibrational wavenumbers, cm⁻¹: 12, 30, 45, 52, 67, 84, 112, 133, 148, 170, 208, 253, 269, 319, 357, 377, 408, 455, 491, 540, 595, 614, 688, 708, 738, 787, 834, 860, 890, 942, 952, 964, 978, 995, 1000, 1023, 1056, 1082, 1108, 1138, 1146, 1206, 1240, 1257, 1294, 1308, 1311, 1321, 1359, 1361, 1382, 1395, 1399, 1463, 1467, 1477, 1492, 1498, 1665, 1692, 1826, 3022, 3042, 3048, 3068, 3097, 3130, 3137, 3138, 3139, 3151, 3154, 3163, 3234, 3773
Zero-point energy: 576.2 kJ/mol
Entropy at 298.15 K (vibrations below 60 cm^-1 counted as 60): 531.9 J/(mol K)
Rotational constants (GHz): 0.923, 0.352, 0.306

### C=C[C@@H](CC(=O)O)OC/C=C\SC, C9H14O3S

27
C=C[C@@H](CC(=O)O)OC/C=C\SC C9H14O3S
C 0.812 2.766 1.462
C 0.132 1.642 1.681
C 0.741 0.275 1.594
C 0.641 -0.472 2.909
C 1.406 -1.767 2.848
O 2.432 -1.939 2.246
O 0.828 -2.731 3.591
O 0.053 -0.532 0.649
C 0.369 -0.192 -0.692
C -0.351 -1.143 -1.582
C -0.908 -0.820 -2.753
S -0.827 0.770 -3.479
C -2.333 0.713 -4.466
H 0.343 3.736 1.538
H 1.863 2.739 1.202
H -0.924 1.676 1.927
H 1.796 0.356 1.310
H -0.401 -0.669 3.155
H 1.072 0.127 3.713
H 1.402 -3.505 3.519
H 0.077 0.839 -0.915
H 1.455 -0.274 -0.834
H -0.396 -2.171 -1.246
H -1.398 -1.577 -3.353
H -2.319 -0.150 -5.128
H -2.352 1.619 -5.067
H -3.214 0.684 -3.830

Vibrational wavenumbers, cm⁻¹: 17, 27, 33, 45, 59, 80, 92, 124, 163, 174, 183, 237, 279, 310, 366, 388, 429, 481, 530, 552, 602, 643, 684, 698, 714, 738, 780, 885, 908, 941, 953, 954, 977, 996, 1014, 1020, 1074, 1080, 1110, 1138, 1148, 1196, 1221, 1249, 1274, 1289, 1314, 1341, 1347, 1359, 1373, 1420, 1437, 1464, 1466, 1477, 1492, 1514, 1666, 1694, 1819, 2979, 3020, 3032, 3050, 3065, 3128, 3140, 3142, 3152, 3156, 3157, 3183, 3237, 3766
Zero-point energy: 575.7 kJ/mol
Entropy at 298.15 K (vibrations below 60 cm^-1 counted as 60): 535.7 J/(mol K)
Rotational constants (GHz): 1.179, 0.277, 0.239

### C=C[C@@H](CC(=O)O)OC/C=C/c1ccc(Cl)cc1, C14H15ClO3

33
C=C[C@@H](CC(=O)O)OC/C=C/c1ccc(Cl)cc1 C14H15ClO3
C 1.823 0.417 1.487
C 2.388 0.431 0.281
C 1.767 1.069 -0.925
C 2.632 2.191 -1.469
C 1.934 2.907 -2.592
O 0.741 2.975 -2.744
O 2.805 3.513 -3.422
O 1.641 0.115 -1.979
C 0.306 -0.338 -2.184
C -0.246 -1.038 -0.986
C -1.345 -0.623 -0.348
C -1.924 -1.214 0.863
C -3.211 -0.837 1.256
C -3.803 -1.364 2.397
C -3.094 -2.277 3.162
Cl -3.816 -2.941 4.589
C -1.807 -2.662 2.805
C -1.230 -2.129 1.663
H 2.313 -0.041 2.334
H 0.850 0.861 1.654
H 3.353 -0.037 0.120
H 0.784 1.469 -0.666
H 2.846 2.924 -0.688
H 3.584 1.800 -1.824
H 2.274 3.968 -4.087
H 0.373 -1.015 -3.035
H -0.332 0.508 -2.457
H 0.314 -1.896 -0.632
H -1.876 0.237 -0.747
H -3.759 -0.123 0.656
H -4.800 -1.071 2.693
H -1.267 -3.364 3.423
H -0.221 -2.417 1.402

Vibrational wavenumbers, cm⁻¹: 17, 21, 24, 41, 57, 72, 82, 107, 143, 160, 188, 244, 258, 283, 297, 322, 355, 374, 411, 415, 428, 463, 506, 532, 539, 584, 642, 646, 676, 693, 695, 720, 811, 837, 844, 855, 872, 902, 942, 950, 963, 981, 995, 1005, 1018, 1033, 1048, 1088, 1113, 1119, 1124, 1133, 1144, 1198, 1200, 1229, 1239, 1274, 1283, 1304, 1316, 1321, 1328, 1338, 1354, 1383, 1402, 1429, 1437, 1461, 1466, 1505, 1531, 1613, 1643, 1692, 1705, 1812, 3027, 3054, 3059, 3096, 3120, 3135, 3140, 3155, 3163, 3180, 3192, 3212, 3213, 3234, 3766
Zero-point energy: 687.7 kJ/mol
Entropy at 298.15 K (vibrations below 60 cm^-1 counted as 60): 579.2 J/(mol K)
Rotational constants (GHz): 1.047, 0.125, 0.120

### C=C[C@@H](CC(=O)O)OC/C=C\c1ccc(Cl)cc1, C14H15ClO3

33
C=C[C@@H](CC(=O)O)OC/C=C\c1ccc(Cl)cc1 C14H15ClO3
C -2.573 2.181 2.684
C -2.252 2.347 1.403
C -1.840 1.227 0.495
C -2.784 1.103 -0.686
C -2.471 -0.110 -1.519
O -2.054 -1.157 -1.096
O -2.748 0.089 -2.821
O -0.555 1.463 -0.069
C 0.494 1.312 0.886
C 1.803 1.604 0.228
C 2.641 0.690 -0.283
C 2.426 -0.761 -0.371
C 1.165 -1.314 -0.610
C 0.988 -2.690 -0.684
C 2.087 -3.523 -0.529
Cl 1.878 -5.241 -0.619
C 3.357 -3.002 -0.315
C 3.519 -1.626 -0.245
H -2.878 3.013 3.302
H -2.542 1.202 3.145
H -2.276 3.333 0.952
H -1.828 0.282 1.050
H -3.810 0.998 -0.331
H -2.733 1.997 -1.305
H -2.550 -0.742 -3.272
H 0.478 0.293 1.286
H 0.335 2.005 1.716
H 2.102 2.643 0.192
H 3.594 1.041 -0.662
H 0.313 -0.670 -0.766
H 0.007 -3.102 -0.869
H 4.201 -3.668 -0.208
H 4.506 -1.215 -0.079

Vibrational wavenumbers, cm⁻¹: 15, 28, 36, 52, 71, 82, 85, 99, 145, 166, 187, 231, 281, 292, 312, 345, 361, 364, 398, 422, 454, 469, 526, 550, 575, 590, 639, 644, 684, 696, 711, 730, 767, 821, 849, 875, 889, 910, 940, 956, 969, 990, 998, 1012, 1021, 1033, 1062, 1085, 1104, 1117, 1127, 1130, 1142, 1196, 1200, 1215, 1248, 1252, 1284, 1289, 1312, 1315, 1334, 1345, 1360, 1407, 1426, 1433, 1458, 1463, 1466, 1528, 1531, 1609, 1642, 1693, 1693, 1811, 3011, 3016, 3055, 3064, 3127, 3142, 3146, 3153, 3176, 3179, 3210, 3211, 3226, 3238, 3766
Zero-point energy: 689.5 kJ/mol
Entropy at 298.15 K (vibrations below 60 cm^-1 counted as 60): 573.8 J/(mol K)
Rotational constants (GHz): 0.528, 0.202, 0.169